A relaxed molecule, computed positions (Å). Atoms in the order of the SMILES, hydrogens last

C/N=C(/C)C(F)F

Angles: C1–N2–C3 120°, N2–C3–C4 121°, N2–C3–C5 123°, C4–C3–C5 117°, C3–C5–F6 109°, C3–C5–F7 110°, F6–C5–F7 107°

atom x y z
C1 -0.155 0.461 -1.971
N2 -0.327 -0.608 -0.991
C3 -0.062 -0.387 0.231
C4 -0.252 -1.460 1.257
C5 0.435 0.954 0.735
F6 -0.630 1.758 1.009
F7 1.126 0.799 1.890
H8 -0.554 1.419 -1.638
H9 0.903 0.584 -2.215
H10 -0.670 0.174 -2.883
H11 -0.868 -1.096 2.079
H12 -0.729 -2.313 0.786
H13 0.705 -1.760 1.682
H14 1.078 1.475 0.029